# Geometry of O=C(/C=C\CS)CO, C5H8O2S, calculated (gas phase, Å, at the energy minimum)

Rotational constants (GHz): 4.017, 0.792, 0.702

16
O=C(/C=C\CS)CO C5H8O2S
H 0.690 1.515 -1.305
C 0.785 -1.556 1.570
H -1.068 -1.716 -0.335
H -1.127 2.440 0.211
H -0.117 -1.981 2.025
H 1.229 -2.340 0.947
H 1.794 -0.178 2.395
C -0.585 -0.749 -0.407
C 0.361 -0.418 0.670
H -1.621 -0.304 -2.153
S -1.380 2.707 -1.076
H -0.264 1.567 -2.799
O 0.799 0.701 0.882
C -0.879 0.048 -1.446
C -0.300 1.392 -1.726
O 1.683 -1.127 2.547